**Calculated bond strengths (isolated molecules, 298.15 K, some bonds left out, machine-learned potential, ±2 kJ/mol)**

CC(=O)CNCF:

| bond | radicals formed | bond dissociation enthalpy (kJ/mol) |
| --- | --- | --- |
| C-C | acetyl radical, C[C]=O + [CH2]NCF | 327 |
| C-H | CC(=O)[CH]NCF + hydrogen atom, [H] | 332 |
| C-N | [CH2]C(C)=O + [NH]CF | 337 |
| C-C | methyl radical, [CH3] + O=[C]CNCF | 360 |
| C-N | CC(=O)C[NH] + [CH2]F | 385 |
| C-H | [CH2]C(=O)CNCF + hydrogen atom, [H] | 403 |
| C-H | CC(=O)CN[CH]F + hydrogen atom, [H] | 411 |
| N-H | CC(=O)C[N]CF + hydrogen atom, [H] | 423 |
| C-F | [CH2]NCC(C)=O + fluorine atom, [F] | 469 |

CC(=O)CNCN(C)C:

| bond | radicals formed | bond dissociation enthalpy (kJ/mol) |
| --- | --- | --- |
| C-N | [CH2]NCC(C)=O + C[N]C | 316 |
| C-H | CC(=O)[CH]NCN(C)C + hydrogen atom, [H] | 321 |
| C-C | acetyl radical, C[C]=O + [CH2]NCN(C)C | 325 |
| C-N | CC(=O)C[NH] + [CH2]N(C)C | 328 |
| C-N | [CH2]C(C)=O + CN(C)C[NH] | 331 |
| C-N | C[N]CNCC(C)=O + methyl radical, [CH3] | 333 |
| C-C | methyl radical, [CH3] + CN(C)CNC[C]=O | 355 |
| C-H | [CH2]N(C)CNCC(C)=O + hydrogen atom, [H] | 388 |
| C-H | CC(=O)CN[CH]N(C)C + hydrogen atom, [H] | 389 |
| C-H | [CH2]C(=O)CNCN(C)C + hydrogen atom, [H] | 405 |
| N-H | CC(=O)C[N]CN(C)C + hydrogen atom, [H] | 409 |

CC(=O)CNCNC(C)=O:

| bond | radicals formed | bond dissociation enthalpy (kJ/mol) |
| --- | --- | --- |
| C-H | CC(=O)[CH]NCNC(C)=O + hydrogen atom, [H] | 331 |
| C-N | [CH2]C(C)=O + CC(=O)NC[NH] | 341 |
| C-N | CC(=O)C[NH] + [CH2]NC(C)=O | 344 |
| C-C | methyl radical, [CH3] + CC(=O)NCNC[C]=O | 362 |
| C-C | CC(=O)CNCN[C]=O + methyl radical, [CH3] | 373 |
| C-N | [CH2]NCC(C)=O + CC([NH])=O | 392 |
| C-H | CC(=O)CN[CH]NC(C)=O + hydrogen atom, [H] | 400 |
| C-H | [CH2]C(=O)CNCNC(C)=O + hydrogen atom, [H] | 413 |
| C-H | [CH2]C(=O)NCNCC(C)=O + hydrogen atom, [H] | 414 |
| C-N | CC(=O)CNC[NH] + acetyl radical, C[C]=O | 415 |
| N-H | CC(=O)C[N]CNC(C)=O + hydrogen atom, [H] | 418 |
| N-H | CC(=O)CNC[N]C(C)=O + hydrogen atom, [H] | 461 |

CC(=O)CNCO:

| bond | radicals formed | bond dissociation enthalpy (kJ/mol) |
| --- | --- | --- |
| C-C | acetyl radical, C[C]=O + [CH2]NCO | 320 |
| C-H | CC(=O)[CH]NCO + hydrogen atom, [H] | 325 |
| C-N | [CH2]C(C)=O + [NH]CO | 330 |
| C-C | methyl radical, [CH3] + O=[C]CNCO | 354 |
| C-N | CC(=O)C[NH] + [CH2]O | 357 |
| C-O | [CH2]NCC(C)=O + hydroxyl radical, [OH] | 384 |
| C-H | CC(=O)CN[CH]O + hydrogen atom, [H] | 395 |
| C-H | [CH2]C(=O)CNCO + hydrogen atom, [H] | 404 |
| N-H | CC(=O)C[N]CO + hydrogen atom, [H] | 406 |
| O-H | CC(=O)CNC[O] + hydrogen atom, [H] | 442 |

CC(=O)CNCOC(C)=O:

| bond | radicals formed | bond dissociation enthalpy (kJ/mol) |
| --- | --- | --- |
| C-C | acetyl radical, C[C]=O + [CH2]NCOC(C)=O | 316 |
| C-H | CC(=O)[CH]NCOC(C)=O + hydrogen atom, [H] | 328 |
| C-N | [CH2]C(C)=O + CC(=O)OC[NH] | 336 |
| C-C | methyl radical, [CH3] + CC(=O)OCNC[C]=O | 346 |
| C-O | [CH2]NCC(C)=O + CC([O])=O | 357 |
| C-N | CC(=O)C[NH] + [CH2]OC(C)=O | 363 |
| C-C | CC(=O)CNCO[C]=O + methyl radical, [CH3] | 387 |
| C-H | CC(=O)CN[CH]OC(C)=O + hydrogen atom, [H] | 401 |
| C-H | [CH2]C(=O)CNCOC(C)=O + hydrogen atom, [H] | 401 |
| C-H | [CH2]C(=O)OCNCC(C)=O + hydrogen atom, [H] | 412 |
| N-H | CC(=O)C[N]COC(C)=O + hydrogen atom, [H] | 413 |
| C-O | CC(=O)CNC[O] + acetyl radical, C[C]=O | 415 |

CC(=O)CNCS:

| bond | radicals formed | bond dissociation enthalpy (kJ/mol) |
| --- | --- | --- |
| C-S | [CH2]NCC(C)=O + sulfanyl radical, [SH] | 289 |
| C-C | acetyl radical, C[C]=O + [CH2]NCS | 322 |
| C-H | CC(=O)[CH]NCS + hydrogen atom, [H] | 326 |
| C-N | CC(=O)C[NH] + [CH2]S | 330 |
| C-N | [CH2]C(C)=O + [NH]CS | 330 |
| C-C | methyl radical, [CH3] + O=[C]CNCS | 360 |
| S-H | CC(=O)CNC[S] + hydrogen atom, [H] | 366 |
| C-H | CC(=O)CN[CH]S + hydrogen atom, [H] | 379 |
| C-H | [CH2]C(=O)CNCS + hydrogen atom, [H] | 404 |
| N-H | CC(=O)C[N]CS + hydrogen atom, [H] | 411 |

CC(=O)NCNCC(C)C:

| bond | radicals formed | bond dissociation enthalpy (kJ/mol) |
| --- | --- | --- |
| C-N | [CH2]NC(C)=O + CC(C)C[NH] | 330 |
| C-N | CC(=O)NC[NH] + [CH2]C(C)C | 352 |
| C-C | C[CH]CNCNC(C)=O + methyl radical, [CH3] | 368 |
| C-C | methyl radical, [CH3] + CC(C)CNCN[C]=O | 368 |
| C-N | CC([NH])=O + [CH2]NCC(C)C | 379 |
| C-H | CC(=O)NCN[CH]C(C)C + hydrogen atom, [H] | 382 |
| C-H | CC(=O)N[CH]NCC(C)C + hydrogen atom, [H] | 388 |
| N-H | CC(=O)NC[N]CC(C)C + hydrogen atom, [H] | 398 |
| C-H | C[C](C)CNCNC(C)=O + hydrogen atom, [H] | 402 |
| C-N | acetyl radical, C[C]=O + CC(C)CNC[NH] | 404 |
| C-H | [CH2]C(=O)NCNCC(C)C + hydrogen atom, [H] | 415 |
| C-H | [CH2]C(C)CNCNC(C)=O + hydrogen atom, [H] | 425 |
| N-H | CC(=O)[N]CNCC(C)C + hydrogen atom, [H] | 451 |

CC(=O)NCNCC(F)(F)F:

| bond | radicals formed | bond dissociation enthalpy (kJ/mol) |
| --- | --- | --- |
| C-N | [CH2]NC(C)=O + [NH]CC(F)(F)F | 341 |
| C-N | CC(=O)NC[NH] + [CH2]C(F)(F)F | 361 |
| C-C | methyl radical, [CH3] + O=[C]NCNCC(F)(F)F | 373 |
| C-H | CC(=O)NCN[CH]C(F)(F)F + hydrogen atom, [H] | 385 |
| C-N | CC([NH])=O + [CH2]NCC(F)(F)F | 386 |
| C-H | CC(=O)N[CH]NCC(F)(F)F + hydrogen atom, [H] | 398 |
| C-N | acetyl radical, C[C]=O + [NH]CNCC(F)(F)F | 406 |
| N-H | CC(=O)NC[N]CC(F)(F)F + hydrogen atom, [H] | 411 |
| C-H | [CH2]C(=O)NCNCC(F)(F)F + hydrogen atom, [H] | 412 |
| N-H | CC(=O)[N]CNCC(F)(F)F + hydrogen atom, [H] | 455 |
| C-F | CC(=O)NCNC[C](F)F + fluorine atom, [F] | 532 |